# Computed geometry (isolated molecules, Å, at the energy minimum)

29
C9H14F3NO2
H -4.059 2.491 1.606
C 4.374 0.098 -0.883
F 4.496 1.397 -1.163
H -1.727 -0.987 -0.538
H 1.950 1.203 -1.343
H -3.419 -0.492 1.896
H 1.538 -2.475 -2.447
F 4.679 -0.565 -2.009
H -1.384 1.245 2.444
C 1.604 -2.643 -1.373
C -3.603 0.379 1.264
O 3.157 -0.219 -0.423
C -2.003 1.747 1.699
H -4.502 0.207 0.676
H 2.624 -2.487 -1.031
H -1.073 -0.860 1.085
N -0.088 0.320 -0.337
C 2.075 0.126 -1.311
F 5.263 -0.222 0.036
H 2.292 -0.260 -2.307
C -3.499 1.687 2.080
O 0.684 -1.810 -0.670
C -2.312 0.793 0.525
C 0.817 -0.463 -0.744
C -1.310 -0.281 0.187
H -3.757 1.649 3.136
H -1.565 2.715 1.469
H -2.552 1.370 -0.370
H 1.299 -3.660 -1.154
SMILES: CO/C(COC(F)(F)F)=N\CC1CCC1